Conformers (computed, gas phase, atoms numbered as in the SMILES, hydrogens last, from a machine-learned potential, ±0.4 kJ/mol)

**O=[N+]([O-])[C@@H]1C[C@H]1/C=C/c1ccccc1**

| conformer | shape | ΔE (kJ/mol) |
| --- | --- | --- |
| 1 | O1-N2-C4-C5 32°; C5-C6-C7-C8 -22°; C7-C8-C9-C10 -7° | 0.0 |
| 2 | O1-N2-C4-C5 32°; C5-C6-C7-C8 -19°; C7-C8-C9-C10 -166° | 0.5 |
| 3 | O1-N2-C4-C5 -148°; C5-C6-C7-C8 95°; C7-C8-C9-C10 -163° | 2.4 |

**O=[N+]([O-])/C=C/[C@@H]1C[C@H]1C(F)(F)F**

| conformer | shape | ΔE (kJ/mol) |
| --- | --- | --- |
| 1 | O1-N2-C4-C5 180°; C4-C5-C6-C7 -16°; C7-C8-C9-F10 -87° | 0.0 |
| 2 | O1-N2-C4-C5 180°; C4-C5-C6-C7 89°; C7-C8-C9-F10 36° | 0.6 |

**O=[N+]([O-])/C=C\[C@@H]1C[C@H]1C(F)(F)F**

| conformer | shape | ΔE (kJ/mol) |
| --- | --- | --- |
| 1 | O1-N2-C4-C5 -178°; C4-C5-C6-C7 -147°; C7-C8-C9-F10 154° | 0.0 |
| 2 | O1-N2-C4-C5 -176°; C4-C5-C6-C7 35°; C7-C8-C9-F10 -88° | 12.8 |

**O=[N+]([O-])/C=C/[C@@H]1C[C@@H]1CF**

| conformer | shape | ΔE (kJ/mol) |
| --- | --- | --- |
| 1 | O1-N2-C4-C5 0°; C4-C5-C6-C7 -148°; C7-C8-C9-F10 -21° | 0.0 |
| 2 | O1-N2-C4-C5 0°; C4-C5-C6-C7 -149°; C7-C8-C9-F10 84° | 0.1 |
| 3 | O1-N2-C4-C5 -180°; C4-C5-C6-C7 -15°; C7-C8-C9-F10 -151° | 1.9 |
| 4 | O1-N2-C4-C5 1°; C4-C5-C6-C7 111°; C7-C8-C9-F10 -154° | 5.1 |

**O=[N+]([O-])/C=C\[C@@H]1C[C@H]1CF**

| conformer | shape | ΔE (kJ/mol) |
| --- | --- | --- |
| 1 | O1-N2-C4-C5 178°; C4-C5-C6-C7 -150°; C7-C8-C9-F10 -82° | 0.0 |
| 2 | O1-N2-C4-C5 2°; C4-C5-C6-C7 -144°; C7-C8-C9-F10 151° | 0.7 |
| 3 | O1-N2-C4-C5 178°; C4-C5-C6-C7 -150°; C7-C8-C9-F10 32° | 3.0 |

**O=[N+]([O-])/C=C\[C@@H]1C[C@@H]1Oc1ccccc1**

| conformer | shape | ΔE (kJ/mol) |
| --- | --- | --- |
| 1 | O1-N2-C4-C5 176°; C4-C5-C6-C7 -146°; C7-C8-O9-C10 -151°; C8-O9-C10-C11 4° | 0.0 |
| 2 | O1-N2-C4-C5 168°; C4-C5-C6-C7 -163°; C7-C8-O9-C10 -151°; C8-O9-C10-C11 5° | 0.3 |
| 3 | O1-N2-C4-C5 -176°; C4-C5-C6-C7 -136°; C7-C8-O9-C10 80°; C8-O9-C10-C11 1° | 5.2 |